**Computed conformers of CC(=O)N[C@H]1CCCC[C@@H](OC(F)(F)F)[C@@H]1C(=O)O (isolated molecules, atoms numbered as in the SMILES, hydrogens last, machine-learned potential, ±0.4 kJ/mol)**

conformer: shape, energy above the lowest (kJ/mol)
1: C1-C2-N4-C5 176°; C2-N4-C5-C6 161°; C9-C10-O11-C12 -133°; C10-O11-C12-F13 -176°; C10-C16-C17-O18 -122°, 0.00
2: C1-C2-N4-C5 -175°; C2-N4-C5-C6 -61°; C9-C10-O11-C12 -132°; C10-O11-C12-F13 -58°; C10-C16-C17-O18 -117°, 5.46
3: C1-C2-N4-C5 -179°; C2-N4-C5-C6 84°; C9-C10-O11-C12 -93°; C10-O11-C12-F13 57°; C10-C16-C17-O18 -126°; hydrogen bond N4-H···O11 2.22 Å, 6.59
4: C1-C2-N4-C5 173°; C2-N4-C5-C6 158°; C9-C10-O11-C12 -96°; C10-O11-C12-F13 -64°; C10-C16-C17-O18 -124°, 7.77
5: C1-C2-N4-C5 180°; C2-N4-C5-C6 -69°; C9-C10-O11-C12 -97°; C10-O11-C12-F13 58°; C10-C16-C17-O18 -49°; hydrogen bond O19-H···O3 2.10 Å, 11.14